Calculated dissociation curves (gas phase, molecules kept rigid in the shapes that they have in contact, zero with the same shapes far apart, ±0.004 eV)

BrC1=NOCC1 and COC (dimethyl ether), Br···C:

distance (Å): interaction energy (eV)
3.55: -0.156
3.75: -0.243
3.95: -0.263
4.15: -0.251
4.35: -0.225
4.65: -0.182
4.95: -0.143
5.45: -0.094
5.95: -0.062
6.95: -0.030
7.95: -0.016
9.95: -0.006

CN(C)C(Cl)Cl and c1ccsc1 (thiophene), Cl···S:

3.86: -0.139
4.06: -0.208
4.26: -0.225
4.46: -0.215
4.66: -0.194
4.96: -0.157
5.26: -0.122
5.76: -0.078
6.26: -0.050
7.26: -0.023
8.26: -0.012
10.26: -0.004

FC/C=C/CS and N#Cc1ccccc1 (benzonitrile), S···N:

3.29: -0.209
3.49: -0.255
3.69: -0.266
3.89: -0.259
4.09: -0.243
4.39: -0.212
4.69: -0.179
5.19: -0.129
5.69: -0.092
6.69: -0.047
7.69: -0.026
9.69: -0.010

C1CCOC1 (tetrahydrofuran) and CCl (chloromethane), C···Cl:

3.32: -0.091
3.52: -0.173
3.72: -0.192
3.92: -0.181
4.12: -0.159
4.42: -0.123
4.72: -0.092
5.22: -0.057
5.72: -0.036
6.72: -0.016
7.72: -0.009
9.72: -0.003